**Computed geometry (isolated molecules, Å, at the energy minimum)**

22
C8H11NO2
H 0.762 2.693 0.219
H -3.267 1.066 -0.750
H 2.076 -1.597 0.209
O 1.821 0.423 0.594
H 0.112 -1.087 2.366
C -1.401 1.190 -1.778
C -2.495 0.377 -1.097
N -0.798 2.132 -0.935
H -1.445 -1.718 2.913
H -2.926 -0.281 -1.848
H 3.443 -0.556 -0.249
C 0.345 1.926 -0.428
O -1.144 1.095 -2.953
H 0.614 -0.128 -0.998
H 1.967 0.948 -1.401
C -1.956 -0.377 0.032
C -0.774 -1.641 2.060
C 2.653 -0.712 0.492
C -1.426 -0.957 0.948
H 3.103 -0.870 1.468
C 1.209 0.718 -0.640
H -0.471 -2.646 1.773

Structure: CC#CCC(=O)/N=C\COC

18
C6H8ClNO2
C 0.704 -0.876 -2.556
H -1.898 0.110 3.189
H 1.492 1.098 -2.211
C -0.249 1.261 1.232
C 1.002 0.298 -1.652
H -1.189 -1.524 3.101
H -0.146 1.966 2.053
C -0.281 0.848 -1.078
H 1.672 0.006 -0.845
H 0.249 -1.689 -2.000
H -0.231 -0.136 3.680
C -0.996 -0.464 2.975
O -0.393 -1.038 0.730
O -1.363 0.736 -1.598
H 0.054 -0.592 -3.376
C -0.545 -0.185 1.574
N -0.101 1.683 0.048
Cl 2.219 -1.502 -3.265

Structure: CC(=O)/C=N\C(=O)CCCl

26
C11H11NO3
O 0.050 1.614 1.180
C 0.119 -1.657 0.511
C 0.444 1.742 -2.410
H -0.442 1.345 3.101
H 1.665 2.130 -0.676
H 3.252 -3.153 0.638
C 1.325 -2.451 0.102
C -1.071 -0.384 2.037
H 2.134 -2.932 2.015
H -0.684 -1.609 -0.226
O 1.312 -2.987 -0.985
C -1.804 1.037 -1.955
H -2.356 0.869 0.108
C -0.870 1.122 2.125
C 0.699 1.828 -1.052
N 0.077 -1.091 1.646
H -1.846 1.601 2.051
H 2.852 -1.528 1.262
C -0.810 1.344 -2.871
C 2.473 -2.529 1.062
H -2.781 0.728 -2.297
O -2.089 -0.923 2.393
C -0.306 1.514 -0.137
H 1.228 1.981 -3.114
C -1.564 1.118 -0.582
H -1.005 1.274 -3.930

Structure: CC(=O)/C=N/C(=O)COc1ccccc1

26
C11H11NO3
C 0.337 1.593 0.587
H 0.051 -0.657 3.682
N -0.473 -2.299 1.023
H 1.588 2.455 -2.453
C -1.016 -1.614 2.125
H -0.400 1.927 1.300
C -0.185 -0.447 2.641
H -0.613 -0.117 -2.337
O -1.974 -2.019 2.729
H -0.232 -2.574 -0.967
H 2.963 0.438 -2.007
C 0.515 2.301 -0.599
C -1.575 -0.822 -0.598
O 1.051 -0.284 1.974
O -2.174 -0.194 0.245
C 2.050 0.043 -0.114
C 2.225 0.764 -1.288
C -1.599 -0.499 -2.059
H -0.088 3.180 -0.780
H 2.635 -0.839 0.101
H -1.785 -1.397 -2.649
C 1.108 0.459 0.826
C -0.699 -1.985 -0.182
H -2.352 0.254 -2.264
C 1.455 1.895 -1.539
H -0.815 0.440 2.604

Structure: CC(=O)/C=N\C(=O)COc1ccccc1

28
C12H10F3NO2
H 2.492 -1.122 0.191
H -0.803 -0.302 -5.250
F -1.127 1.361 5.256
C -0.792 1.331 2.076
C 0.519 -1.119 2.030
C 0.054 1.011 1.022
C -0.431 0.593 -4.750
H -0.485 -1.519 3.885
C 0.723 -0.209 0.995
H 1.020 -2.077 2.007
C 0.934 -1.402 -1.197
C 1.281 -0.791 -3.437
H 0.187 1.710 0.207
C -0.979 0.418 3.107
C -1.840 0.779 4.278
H 2.009 0.350 -0.634
C 0.152 0.218 -3.422
O -0.216 0.681 -2.366
C 1.628 -0.549 -0.152
O -0.019 -2.108 -0.993
H 0.345 1.019 -5.387
H -1.308 2.279 2.093
F -2.428 -0.295 4.819
F -2.810 1.639 3.947
N 1.635 -1.464 -2.425
H -1.235 1.308 -4.616
H 1.822 -0.931 -4.370
C -0.327 -0.810 3.085

Structure: CC(=O)/C=N\C(=O)Cc1ccc(C(F)(F)F)cc1